Computed positions (Å), relaxed molecules. Atoms in the order of the SMILES, hydrogens last

# O=C(O)CCC(=O)O/N=C\Cc1ccccc1

atom x y z
O1 -0.35 -0.26 2.48
C2 -0.20 -1.17 3.24
O3 -0.86 -1.26 4.42
C4 0.72 -2.34 3.04
C5 1.39 -2.28 1.68
C6 0.37 -2.45 0.58
O7 -0.65 -3.07 0.68
O8 0.80 -1.79 -0.53
N9 -0.06 -2.00 -1.65
C10 0.08 -1.04 -2.48
C11 0.93 0.19 -2.36
C12 0.09 1.36 -1.90
C13 -0.21 2.41 -2.76
C14 -0.98 3.48 -2.33
C15 -1.46 3.51 -1.03
C16 -1.16 2.47 -0.16
C17 -0.39 1.40 -0.59
H18 -1.43 -0.48 4.47
H19 1.46 -2.33 3.84
H20 0.14 -3.25 3.14
H21 1.91 -1.34 1.54
H22 2.12 -3.08 1.58
H23 -0.55 -1.16 -3.36
H24 1.35 0.41 -3.34
H25 1.75 0.00 -1.67
H26 0.17 2.39 -3.78
H27 -1.20 4.29 -3.01
H28 -2.06 4.35 -0.69
H29 -1.53 2.48 0.86
H30 -0.17 0.59 0.10

N9=C10 Z: O8 and C11 on the same side

# CC[C@H]1C(=O)N[C@H]1C(F)F

atom x y z
C1 2.52 -0.16 -0.29
C2 1.15 0.50 -0.23
C3 0.04 -0.52 -0.43
C4 -0.23 -1.47 0.75
O5 0.40 -2.29 1.36
N6 -1.51 -1.01 0.87
C7 -1.45 -0.10 -0.27
C8 -1.73 1.33 0.10
F9 -3.04 1.44 0.45
F10 -1.54 2.12 -0.99
H11 2.60 -0.95 0.46
H12 2.69 -0.61 -1.27
H13 3.31 0.57 -0.12
H14 1.07 1.28 -0.99
H15 1.03 0.99 0.74
H16 0.20 -1.08 -1.36
H17 -2.30 -1.35 1.40
H18 -2.09 -0.38 -1.10
H19 -1.13 1.71 0.92